Computed dissociation curves (isolated molecules, molecules kept rigid in the shapes that they have in contact, zero with the same shapes far apart, from a machine-learned potential, ±0.1 kcal/mol)

**N#CCO[SiH3] and fluorobenzene (Fc1ccccc1), Si···C**

| distance (Å) | energy (kcal/mol) |
| --- | --- |
| 3.37 | -2.7 |
| 3.57 | -4.8 |
| 3.77 | -5.3 |
| 3.97 | -5.1 |
| 4.17 | -4.5 |
| 4.47 | -3.5 |
| 4.77 | -2.7 |
| 5.27 | -1.7 |
| 5.77 | -1.0 |
| 6.77 | -0.5 |
| 7.77 | -0.2 |
| 9.77 | -0.1 |

**CN1C=CCC1 and bromomethane (CBr), C···Br**

| distance (Å) | energy (kcal/mol) |
| --- | --- |
| 3.39 | -2.5 |
| 3.59 | -3.9 |
| 3.79 | -4.3 |
| 3.99 | -4.1 |
| 4.19 | -3.6 |
| 4.49 | -2.9 |
| 4.79 | -2.2 |
| 5.29 | -1.4 |
| 5.79 | -0.9 |
| 6.79 | -0.4 |
| 7.79 | -0.2 |
| 9.79 | -0.1 |